Reaction enthalpies from bond strengths, calculated (gas phase, 298.15 K, bond dissociation enthalpies in kJ/mol, ±1.9 kJ/mol)

NCN=CCCO + Br → OCBr + CC=NCN; broken C-C in NCN=CCCO 329, Br-H in Br 365; formed C-Br in OCBr 287, C-H in CC=NCN 381; ΔH 694 - 668 = 26 kJ/mol

CC + Br → CBr + C; broken C-C in CC 377, Br-H in Br 365; formed C-Br in CBr 294, C-H in C 438; ΔH 742 - 732 = 10 kJ/mol

CC(C)(C)c1cccc(C=CCF)c1 + ClCl → CC(C)(Cl)c1cccc(C=CCF)c1 + CCl; broken C-C in CC(C)(C)c1cccc(C=CCF)c1 318, Cl-Cl in ClCl 242; formed C-Cl in CC(C)(Cl)c1cccc(C=CCF)c1 304, C-Cl in CCl 350; ΔH 560 - 654 = -94 kJ/mol